# Effects of one substituent (calculated, gas phase, 298.15 K, machine-learned potential, ±0.5 kcal/mol)

## Bond dissociation enthalpy

substituent: molecule | product | bond dissociation enthalpy (kcal/mol)
nitro: O=[N+]([O-])CNS(=O)(=O)c1cccc(O)c1 | O=[N+]([O-])[CH]NS(=O)(=O)c1cccc(O)c1 + [H] | 90.8
trifluoromethyl: O=S(=O)(NCC(F)(F)F)c1cccc(O)c1 | O=S(=O)(N[CH]C(F)(F)F)c1cccc(O)c1 + [H] | 95.5
acetamido: CC(=O)NCNS(=O)(=O)c1cccc(O)c1 | CC(=O)N[CH]NS(=O)(=O)c1cccc(O)c1 + [H] | 94.4
formyl: O=CCNS(=O)(=O)c1cccc(O)c1 | O=C[CH]NS(=O)(=O)c1cccc(O)c1 + [H] | 80.5
cyclopropyl: O=S(=O)(NCC1CC1)c1cccc(O)c1 | O=S(=O)(N[CH]C1CC1)c1cccc(O)c1 + [H] | 93.3
hydroxymethyl: O=S(=O)(NCCO)c1cccc(O)c1 | O=S(=O)(N[CH]CO)c1cccc(O)c1 + [H] | 95.3
methoxy: COCNS(=O)(=O)c1cccc(O)c1 | CO[CH]NS(=O)(=O)c1cccc(O)c1 + [H] | 96.1
amino: NCNS(=O)(=O)c1cccc(O)c1 | N[CH]NS(=O)(=O)c1cccc(O)c1 + [H] | 91.1

H: CCC(Cl)CCO | [CH2]CC(Cl)CCO + [H] | 102.3
trimethylsilyl: C[Si](C)(C)CCC(Cl)CCO | C[Si](C)(C)[CH]CC(Cl)CCO + [H] | 97.5
hydroxy: OCCC(Cl)CCO | O[CH]CC(Cl)CCO + [H] | 95.3
benzyl: OCCC(Cl)CCCc1ccccc1 | OCCC(Cl)C[CH]Cc1ccccc1 + [H] | 98.3
dihydroxyboryl: OCCC(Cl)CCB(O)O | OCCC(Cl)C[CH]B(O)O + [H] | 95.6
4-cyanophenyl: N#Cc1ccc(CCC(Cl)CCO)cc1 | N#Cc1ccc([CH]CC(Cl)CCO)cc1 + [H] | 89.2

## Proton affinity

substituent: molecule | product | proton affinity (kcal/mol)
2-furyl: O=C1CC(c2ccco2)C(=O)N1 | O=C1CC(c2ccco2)C(=[OH+])N1 | 201.7
mercapto: O=C1CC(S)C(=O)N1 | O=C1CC(S)C(=[OH+])N1 | 195.4
fluoro: O=C1CC(F)C(=O)N1 | O=C1CC(F)C(=[OH+])N1 | 190.2
methoxycarbonyl: COC(=O)C1CC(=O)NC1=O | COC(=O)C1CC(=O)NC1=[OH+] | 202.9
isopropyl: CC(C)C1CC(=O)NC1=O | CC(C)C1CC(=O)NC1=[OH+] | 199.6
4-cyanophenyl: N#Cc1ccc(C2CC(=O)NC2=O)cc1 | N#Cc1ccc(C2CC(=O)NC2=[OH+])cc1 | 195.2
isopropenyl: C=C(C)C1CC(=O)NC1=O | C=C(C)C1CC(=O)NC1=[OH+] | 200.9
cyano: N#CC1CC(=O)NC1=O | N#CC1CC(=O)NC1=[OH+] | 184.6